Calculated deprotonation enthalpies (isolated molecules, 298.15 K, ±3 kJ/mol)

**CCOc1c(O)cccc1F**

ion formed: atom; deprotonation enthalpy (kJ/mol)
CCOc1c([O-])cccc1F: O; 1440

**CCOc1c(OC(F)(F)F)ccnc1CNC(C)=O**

CCOc1c(OC(F)(F)F)ccnc1C[N-]C(C)=O: N; 1479
[CH2-]C(=O)NCc1nccc(OC(F)(F)F)c1OCC: C; 1542

**CCOc1c([N+](=O)[O-])ccc(OC)c1N=Nc1cc[nH]c1**

CCOc1c([N+](=O)[O-])ccc(OC)c1N=Nc1cc[n-]c1: N; 1405